Conformers of O=C(O)/C=C/C=C\C=C/c1ccc([N+](=O)[O-])cc1, calculated (gas phase, atoms numbered as in the SMILES, hydrogens last, ±0.1 kcal/mol):

conformer  shape                                                                                       energy above the lowest (kcal/mol)
1          O1-C2-O3-H19 0°; O1-C2-C4-C5 0°; C4-C5-C6-C7 -179°; C6-C7-C8-C9 -175°; C8-C9-C10-C11 -141°  0.00
2          O1-C2-O3-H19 0°; O1-C2-C4-C5 -180°; C4-C5-C6-C7 179°; C6-C7-C8-C9 174°; C8-C9-C10-C11 142°  0.47
3          O1-C2-O3-H19 -1°; O1-C2-C4-C5 1°; C4-C5-C6-C7 -165°; C6-C7-C8-C9 48°; C8-C9-C10-C11 47°     1.82
4          O1-C2-O3-H19 0°; O1-C2-C4-C5 180°; C4-C5-C6-C7 -171°; C6-C7-C8-C9 49°; C8-C9-C10-C11 41°    2.81
5          O1-C2-O3-H19 0°; O1-C2-C4-C5 180°; C4-C5-C6-C7 34°; C6-C7-C8-C9 -168°; C8-C9-C10-C11 36°    3.09